**Deprotonation enthalpies, computed (isolated molecules, 298.15 K, from a machine-learned potential, ±0.5 kcal/mol)**

**COCCN=C(CCC#N)OC**

ion formed: atom, deprotonation enthalpy (kcal/mol)
COCCN=C(C[CH-]C#N)OC: C, 367.3

**COCCN=C(COC(C)=O)OC**

[CH2-]C(=O)OCC(=NCCOC)OC: C, 363.9

**C#CCCC(O)[Si](C)(C)C**

C#CCCC([O-])[Si](C)(C)C: O, 364.9
[C-]#CCCC(O)[Si](C)(C)C: C, 369.7

**CC(=O)OCC(O)[Si](C)(C)C**

[CH2-]C(=O)OCC(O)[Si](C)(C)C: C, 360.4
CC(=O)OCC([O-])[Si](C)(C)C: O, 365.9

**CC(C)CC(O)[Si](C)(C)C**

CC(C)CC([O-])[Si](C)(C)C: O, 368.3